**Calculated effects of one substituent (gas phase, 298.15 K, ±3 kJ/mol)**

Bond dissociation enthalpy

| substituent | molecule | product | bond dissociation enthalpy (kJ/mol) |
| --- | --- | --- | --- |
| dimethylamino | CN(C)c1cccnc1-c1ccccc1 | CN(C)c1c[c]cnc1-c1ccccc1 + [H] | 471.0 |
| tert-butyl | CC(C)(C)c1cccnc1-c1ccccc1 | CC(C)(C)c1c[c]cnc1-c1ccccc1 + [H] | 471.6 |
| amino | Nc1cccnc1-c1ccccc1 | Nc1c[c]cnc1-c1ccccc1 + [H] | 473.0 |
| cyclopropyl | c1ccc(-c2ncccc2C2CC2)cc1 | [c]1cnc(-c2ccccc2)c(C2CC2)c1 + [H] | 473.4 |
| hydroxy | Oc1cccnc1-c1ccccc1 | Oc1c[c]cnc1-c1ccccc1 + [H] | 473.4 |
| methylthio | CSc1cccnc1-c1ccccc1 | CSc1c[c]cnc1-c1ccccc1 + [H] | 473.5 |
| acetamido | CC(=O)Nc1cccnc1-c1ccccc1 | CC(=O)Nc1c[c]cnc1-c1ccccc1 + [H] | 473.5 |
| methyl | Cc1cccnc1-c1ccccc1 | Cc1c[c]cnc1-c1ccccc1 + [H] | 473.6 |
| phenyl | c1ccc(-c2cccnc2-c2ccccc2)cc1 | [c]1cnc(-c2ccccc2)c(-c2ccccc2)c1 + [H] | 474.1 |
| aminomethyl | NCc1cccnc1-c1ccccc1 | NCc1c[c]cnc1-c1ccccc1 + [H] | 474.1 |
| vinyl | C=Cc1cccnc1-c1ccccc1 | C=Cc1c[c]cnc1-c1ccccc1 + [H] | 474.2 |
| bromo | Brc1cccnc1-c1ccccc1 | Brc1c[c]cnc1-c1ccccc1 + [H] | 474.5 |
| acetoxy | CC(=O)Oc1cccnc1-c1ccccc1 | CC(=O)Oc1c[c]cnc1-c1ccccc1 + [H] | 474.7 |
| chloro | Clc1cccnc1-c1ccccc1 | Clc1c[c]cnc1-c1ccccc1 + [H] | 474.8 |
| formyl | O=Cc1cccnc1-c1ccccc1 | O=Cc1c[c]cnc1-c1ccccc1 + [H] | 475.9 |
| carbamoyl | NC(=O)c1cccnc1-c1ccccc1 | NC(=O)c1c[c]cnc1-c1ccccc1 + [H] | 476.0 |
| carboxy | O=C(O)c1cccnc1-c1ccccc1 | O=C(O)c1c[c]cnc1-c1ccccc1 + [H] | 477.0 |
| trifluoromethyl | FC(F)(F)c1cccnc1-c1ccccc1 | FC(F)(F)c1c[c]cnc1-c1ccccc1 + [H] | 477.3 |
| cyano | N#Cc1cccnc1-c1ccccc1 | N#Cc1c[c]cnc1-c1ccccc1 + [H] | 478.1 |
| nitro | O=[N+]([O-])c1cccnc1-c1ccccc1 | O=[N+]([O-])c1c[c]cnc1-c1ccccc1 + [H] | 478.3 |

Hydrogenation of the C=N bond with [H][H]

| substituent | molecule | product | reaction enthalpy (kJ/mol) |
| --- | --- | --- | --- |
| methylsulfinyl | CS(=O)COC(=N)C[N+](=O)[O-] | CS(=O)COC(N)C[N+](=O)[O-] | -96.5 |
| formyl | N=C(C[N+](=O)[O-])OCC=O | NC(C[N+](=O)[O-])OCC=O | -78.6 |
| 4-aminophenyl | N=C(C[N+](=O)[O-])OCc1ccc(N)cc1 | Nc1ccc(COC(N)C[N+](=O)[O-])cc1 | -75.0 |
| H | COC(=N)C[N+](=O)[O-] | COC(N)C[N+](=O)[O-] | -69.9 |
| fluoromethyl | N=C(C[N+](=O)[O-])OCCF | NC(C[N+](=O)[O-])OCCF | -69.9 |
| 2-thienyl | N=C(C[N+](=O)[O-])OCc1cccs1 | NC(C[N+](=O)[O-])OCc1cccs1 | -68.7 |
| dimethylamino | CN(C)COC(=N)C[N+](=O)[O-] | CN(C)COC(N)C[N+](=O)[O-] | -68.2 |

Loss of carbon dioxide

| substituent | molecule | product | reaction enthalpy (kJ/mol) |
| --- | --- | --- | --- |
| silyl | C=CCC(C[SiH3])C(=O)O | C=CCCC[SiH3] + O=C=O | -25.6 |
| formyl | C=CCC(CC=O)C(=O)O | C=CCCCC=O + O=C=O | -25.5 |
| isopropenyl | C=CCC(CC(=C)C)C(=O)O | C=CCCCC(=C)C + O=C=O | -24.8 |
| H | C=CCC(C)C(=O)O | C=CCCC + O=C=O | -23.3 |
| benzyl | C=CCC(CCc1ccccc1)C(=O)O | C=CCCCCc1ccccc1 + O=C=O | -20.5 |
| dihydroxyboryl | C=CCC(CB(O)O)C(=O)O | C=CCCCB(O)O + O=C=O | -10.4 |